**Computed effects of one substituent (isolated molecules, 298.15 K, machine-learned potential, ±0.02 eV)**

Bond dissociation enthalpy:

substituent: molecule; product; bond dissociation enthalpy (eV)
chloro: S=C(CCl)OCc1ccco1; S=C(CCl)O[CH]c1ccco1 + [H]; 3.714
H: CC(=S)OCc1ccco1; CC(=S)O[CH]c1ccco1 + [H]; 3.721
isopropenyl: C=C(C)CC(=S)OCc1ccco1; C=C(C)CC(=S)O[CH]c1ccco1 + [H]; 3.729
vinyl: C=CCC(=S)OCc1ccco1; C=CCC(=S)O[CH]c1ccco1 + [H]; 3.731
phenyl: S=C(Cc1ccccc1)OCc1ccco1; S=C(Cc1ccccc1)O[CH]c1ccco1 + [H]; 3.739
4-fluorophenyl: Fc1ccc(CC(=S)OCc2ccco2)cc1; Fc1ccc(CC(=S)O[CH]c2ccco2)cc1 + [H]; 3.750
carbamoyl: NC(=O)CC(=S)OCc1ccco1; NC(=O)CC(=S)O[CH]c1ccco1 + [H]; 3.751
4-chlorophenyl: S=C(Cc1ccc(Cl)cc1)OCc1ccco1; S=C(Cc1ccc(Cl)cc1)O[CH]c1ccco1 + [H]; 3.757

Deprotonation enthalpy:

substituent: molecule; product; deprotonation enthalpy (eV)
nitro: COCCC(C)[N+](=O)[O-]; COCC[C-](C)[N+](=O)[O-]; 15.394
formyl: COCCC(C)C=O; COCC[C-](C)C=O; 15.706
acetyl: COCCC(C)C(C)=O; COCC[C-](C)C(C)=O; 15.934
carboxy: COCCC(C)C(=O)O; COCC[C-](C)C(=O)O; 15.950
methylsulfonyl: COCCC(C)S(C)(=O)=O; COCC[C-](C)S(C)(=O)=O; 16.018
methoxycarbonyl: COCCC(C)C(=O)OC; COCC[C-](C)C(=O)OC; 16.079
carbamoyl: COCCC(C)C(N)=O; COCC[C-](C)C(N)=O; 16.284
cyano: COCCC(C)C#N; COCC[C-](C)C#N; 16.290

Proton affinity:

substituent: molecule; product; proton affinity (eV)
nitro: C=CCOC(=O)C(O)[N+](=O)[O-]; C=CCOC(=[OH+])C(O)[N+](=O)[O-]; 8.246
trifluoromethyl: C=CCOC(=O)C(O)C(F)(F)F; C=CCOC(=[OH+])C(O)C(F)(F)F; 8.320
fluoro: C=CCOC(=O)C(O)F; C=CCOC(=[OH+])C(O)F; 8.380
bromo: C=CCOC(=O)C(O)Br; C=CCOC(=[OH+])C(O)Br; 8.480
hydroxy: C=CCOC(=O)C(O)O; C=CCOC(=[OH+])C(O)O; 8.660
mercapto: C=CCOC(=O)C(O)S; C=CCOC(=[OH+])C(O)S; 8.667
carboxy: C=CCOC(=O)C(O)C(=O)O; C=CCOC(=[OH+])C(O)C(=O)O; 8.677
methoxy: C=CCOC(=O)C(O)OC; C=CCOC(=[OH+])C(O)OC; 8.733
methylthio: C=CCOC(=O)C(O)SC; C=CCOC(=[OH+])C(O)SC; 8.777
vinyl: C=CCOC(=O)C(O)C=C; C=CCOC(=[OH+])C(O)C=C; 8.816
acetyl: C=CCOC(=O)C(O)C(C)=O; C=CCOC(=[OH+])C(O)C(C)=O; 8.820
acetoxy: C=CCOC(=O)C(O)OC(C)=O; C=CCOC(=[OH+])C(O)OC(C)=O; 8.829
methyl: C=CCOC(=O)C(C)O; C=CCOC(=[OH+])C(C)O; 8.848
hydroxymethyl: C=CCOC(=O)C(O)CO; C=CCOC(=[OH+])C(O)CO; 8.853
ethyl: C=CCOC(=O)C(O)CC; C=CCOC(=[OH+])C(O)CC; 8.871
amino: C=CCOC(=O)C(N)O; C=CCOC(=[OH+])C(N)O; 8.880
dimethylamino: C=CCOC(=O)C(O)N(C)C; C=CCOC(=[OH+])C(O)N(C)C; 8.895
methoxycarbonyl: C=CCOC(=O)C(O)C(=O)OC; C=CCOC(=[OH+])C(O)C(=O)OC; 8.897
isopropyl: C=CCOC(=O)C(O)C(C)C; C=CCOC(=[OH+])C(O)C(C)C; 8.931
phenyl: C=CCOC(=O)C(O)c1ccccc1; C=CCOC(=[OH+])C(O)c1ccccc1; 8.978